# Reaction enthalpies from bond strengths, computed (isolated molecules, 298.15 K, bond dissociation enthalpies in kcal/mol, ±0.5 kcal/mol)

CC(=O)OCCOC=O + hydrogen, [H][H] -> methane, C + O=COCCOC=O; broken C-C in CC(=O)OCCOC=O 95.5, H-H in hydrogen, [H][H] 104.1; formed C-H in methane, C 104.7, C-H in O=COCCOC=O 99.3; ΔH 199.6 - 204.0 = -4.4 kcal/mol

COC(=O)CCOC=O + methane, C -> CCCC(=O)OC + formic acid, O=CO; broken C-O in COC(=O)CCOC=O 91.6, C-H in methane, C 104.7; formed C-C in CCCC(=O)OC 89.8, O-H in formic acid, O=CO 112.0; ΔH 196.3 - 201.8 = -5.5 kcal/mol